Computed isomers of C17H18N4O2S (isolated molecules, 298.15 K, ±0.04 eV):

isomer,relative enthalpy (eV)
O=C(CC1(Nc2cccc3sc(CO)nc23)CNC1)c1cc[nH]c1,0.000
CO[C@@H]1Cc2cncc(Sc3nncc4c3CCC4)c2N(C=O)C1,0.330
O=[N+]([O-])/C(=C/[C@@H]1CSC[C@H]2CCC[C@@H]21)c1cccc2nncnc12,2.988
CS[C@@H]1C[C@@H](C#Cc2nn(C)c3cc(/C=N/O)ccc23)[C@H]1/C=N\O,4.820
COc1cc(/N=C/C=C/c2ccsn2)c(/N=C/[C@@H]2CN2)c(OC)c1,2.584
C=Cc1cc(SC)ccc1N(/C=N/O)C(=O)c1nccc(CC)n1,1.051